Bond strengths, calculated (isolated molecules, 298.15 K, machine-learned potential, ±3 kJ/mol):

C#CC1CN(C(=O)OC)CCO1

bond: radicals formed | bond dissociation enthalpy (kJ/mol)
C-H: [C]#CC1CN(C(=O)OC)CCO1 + hydrogen atom, [H] | 556.2
C-C: [C]#C + COC(=O)N1C[CH]OCC1 | 504.5
C-H: C#CC1CN(C(=O)O[CH2])CCO1 + hydrogen atom, [H] | 416.1
C-O: C#CC1CN([C]=O)CCO1 + methoxy radical, C[O] | 412.4
C-H: C#CC1CN(C(=O)OC)C[CH]O1 + hydrogen atom, [H] | 409.5
C-N: C#CC1C[N]CCO1 + CO[C]=O | 405.3
C-H: C#CC1CN(C(=O)OC)[CH]CO1 + hydrogen atom, [H] | 397.2
C-H: C#CC1[CH]N(C(=O)OC)CCO1 + hydrogen atom, [H] | 396.5
C-H: C#C[C]1CN(C(=O)OC)CCO1 + hydrogen atom, [H] | 364.2
C-O: C#CC1CN(C([O])=O)CCO1 + methyl radical, [CH3] | 359.4

CC(C)(CC(N)=O)c1cnc(NS(=O)(=O)c2cnc[nH]2)cn1

C-H: CC(C)(CC(N)=O)c1cnc(NS(=O)(=O)c2[c]nc[nH]2)cn1 + hydrogen atom, [H] | 499.2
C-H: CC(C)(CC(N)=O)c1cnc(NS(=O)(=O)c2cn[c][nH]2)cn1 + hydrogen atom, [H] | 496.5
N-H: CC(C)(CC([NH])=O)c1cnc(NS(=O)(=O)c2cnc[nH]2)cn1 + hydrogen atom, [H] | 481.3
C-H: CC(C)(CC(N)=O)c1cnc(NS(=O)(=O)c2cnc[nH]2)[c]n1 + hydrogen atom, [H] | 452.5
C-N: CC(C)(CC(N)=O)c1cn[c]cn1 + [NH]S(=O)(=O)c1cnc[nH]1 | 446.1
C-H: CC(C)(CC(N)=O)c1[c]nc(NS(=O)(=O)c2cnc[nH]2)cn1 + hydrogen atom, [H] | 440.8
C-H: [CH2]C(C)(CC(N)=O)c1cnc(NS(=O)(=O)c2cnc[nH]2)cn1 + hydrogen atom, [H] | 434.1
C-C: C[C](C)CC(N)=O + O=S(=O)(Nc1cn[c]cn1)c1cnc[nH]1 | 427.8
C-N: CC(C)(C[C]=O)c1cnc(NS(=O)(=O)c2cnc[nH]2)cn1 + amino radical, [NH2] | 425.0
N-H: CC(C)(CC(N)=O)c1cnc(NS(=O)(=O)C2=CN=C[N]2)cn1 + hydrogen atom, [H] | 416.0
N-H: CC(C)(CC(N)=O)c1cnc([N]S(=O)(=O)c2cnc[nH]2)cn1 + hydrogen atom, [H] | 413.3
C-H: CC(C)([CH]C(N)=O)c1cnc(NS(=O)(=O)c2cnc[nH]2)cn1 + hydrogen atom, [H] | 402.3
C-S: CC(C)(CC(N)=O)c1cnc(N[S](=O)=O)cn1 + [c]1cnc[nH]1 | 396.9
C-C: [CH2]C(C)(C)c1cnc(NS(=O)(=O)c2cnc[nH]2)cn1 + N[C]=O | 385.1
C-C: methyl radical, [CH3] + C[C](CC(N)=O)c1cnc(NS(=O)(=O)c2cnc[nH]2)cn1 | 321.0
C-C: C[C](C)c1cnc(NS(=O)(=O)c2cnc[nH]2)cn1 + [CH2]C(N)=O | 316.7
N-S: CC(C)(CC(N)=O)c1cnc([NH])cn1 + O=[S](=O)c1cnc[nH]1 | 279.2